Bonds broken and formed (computed, isolated molecules, 298.15 K, bond dissociation enthalpies in kJ/mol, from a machine-learned potential, ±2 kJ/mol)

COc1cc(S(C)=O)n[nH]1 + S → CS(=O)c1cc(S)[nH]n1 + CO
Broken: C-O in COc1cc(S(C)=O)n[nH]1 452.6, S-H in S 380.5
Formed: C-S in CS(=O)c1cc(S)[nH]n1 394.4, O-H in CO 438.1
ΔH = 833.1 - 832.5 = 0.6 kJ/mol